Conformers, computed (isolated molecules, atoms numbered as in the SMILES, hydrogens last, ±0.1 kcal/mol):

C[C@H]1CC[C@](B(O)O)([N+](=O)[O-])[C@@](C)(C(=O)Nc2nc(C#N)co2)C1:

conformer: shape | energy above the lowest (kcal/mol)
1: C4-C5-B6-O7 -117°; C5-B6-O7-H33 -27°; C5-B6-O8-H34 -176°; C4-C5-N9-O10 -173°; C5-C12-C14-O15 39°; C1 on C2 equatorial; B6 on C5 axial; N9 on C5 equatorial; C13 on C12 axial; C14 on C12 equatorial; hydrogen bond O7-H···O10 2.18 Å | 0.00
2: C4-C5-B6-O7 174°; C5-B6-O7-H33 13°; C5-B6-O8-H34 -177°; C4-C5-N9-O10 100°; C5-C12-C14-O15 -17°; C1 on C2 equatorial; B6 on C5 axial; N9 on C5 equatorial; C13 on C12 axial; C14 on C12 equatorial; hydrogen bond O7-H···O15 1.84 Å | 5.53

C[C@H]1CC[C@@](B(O)O)([N+](=O)[O-])[C@@](C)(C(=O)Nc2nc(C#N)co2)C1:

1: C4-C5-B6-O7 -50°; C5-B6-O7-H33 178°; C5-B6-O8-H34 21°; C4-C5-N9-O10 -35°; C5-C12-C14-O15 -47°; C1 on C2 equatorial; B6 on C5 equatorial; N9 on C5 axial; C13 on C12 axial; C14 on C12 equatorial | 0.00
2: C4-C5-B6-O7 -57°; C5-B6-O7-H33 178°; C5-B6-O8-H34 -180°; C4-C5-N9-O10 -36°; C5-C12-C14-O15 -46°; C1 on C2 equatorial; B6 on C5 equatorial; N9 on C5 axial; C13 on C12 axial; C14 on C12 equatorial | 0.70
3: C4-C5-B6-O7 142°; C5-B6-O7-H33 -178°; C5-B6-O8-H34 2°; C4-C5-N9-O10 -44°; C5-C12-C14-O15 149°; C1 on C2 equatorial; B6 on C5 equatorial; N9 on C5 axial; C13 on C12 axial; C14 on C12 equatorial; hydrogen bond N16-H···O7 1.89 Å | 3.82
4: C4-C5-B6-O7 133°; C5-B6-O7-H33 -178°; C5-B6-O8-H34 179°; C4-C5-N9-O10 -39°; C5-C12-C14-O15 154°; C1 on C2 equatorial; B6 on C5 equatorial; N9 on C5 axial; C13 on C12 axial; C14 on C12 equatorial; hydrogen bond N16-H···O7 2.01 Å | 5.26

O=C1N[C@H](CF)[C@H]1c1ccc(Cl)cc1:

1: N3-C4-C5-F6 69°; C4-C7-C8-C9 55° | 0.00
2: N3-C4-C5-F6 -173°; C4-C7-C8-C9 -48° | 0.12
3: N3-C4-C5-F6 -56°; C4-C7-C8-C9 52° | 0.73
4: N3-C4-C5-F6 -56°; C4-C7-C8-C9 121° | 0.84

O=C1N[C@H](CF)[C@@H]1c1ccc(Cl)cc1:

1: N3-C4-C5-F6 69°; C4-C7-C8-C9 -96° | 0.00
2: N3-C4-C5-F6 177°; C4-C7-C8-C9 -104° | 0.78
3: N3-C4-C5-F6 -45°; C4-C7-C8-C9 -100° | 1.90

Cc1c(C#N)n[nH]c1Nc1nncs1:

1: N7-C8-N9-C10 -1°; C8-N9-C10-N11 1°; hydrogen bond N7-H···N11 2.09 Å | 0.00
2: N7-C8-N9-C10 -123°; C8-N9-C10-N11 -156° | 3.09

CS(=O)(=O)C(F)(F)c1ccc2ncc(NCBr)nc2c1:

1: C1-S2-C5-F6 58°; S2-C5-C8-C9 87°; C13-C14-N15-C16 168°; C14-N15-C16-Br17 -76° | 0.00
2: C1-S2-C5-F6 56°; S2-C5-C8-C9 -86°; C13-C14-N15-C16 -17°; C14-N15-C16-Br17 -67° | 1.13
3: C1-S2-C5-F6 57°; S2-C5-C8-C9 84°; C13-C14-N15-C16 -17°; C14-N15-C16-Br17 -67° | 1.20
4: C1-S2-C5-F6 60°; S2-C5-C8-C9 -76°; C13-C14-N15-C16 167°; C14-N15-C16-Br17 -75° | 1.64
5: C1-S2-C5-F6 -59°; S2-C5-C8-C9 76°; C13-C14-N15-C16 167°; C14-N15-C16-Br17 -76° | 1.91